## Calculated conformers (gas phase, atoms numbered as in the SMILES, hydrogens last, ±0.004 eV)

### O=Cc1ccc(Cl)nc1

conformer: shape, relative energy (eV)
- 1: O1-C2-C3-C4 0°, 0.000
- 2: O1-C2-C3-C4 -179°, 0.036

### O=Cc1ccc(S)nc1

- 1: O1-C2-C3-C4 0°; C5-C6-S7-H13 180°, 0.000
- 2: O1-C2-C3-C4 -180°; C5-C6-S7-H13 179°, 0.035
- 3: O1-C2-C3-C4 0°; C5-C6-S7-H13 1°, 0.042

### O=[N+]([O-])c1ccc(CO)cn1

- 1: O1-N2-C4-C5 -174°; C6-C7-C8-O9 43°; C7-C8-O9-H16 65°, 0.000
- 2: O1-N2-C4-C5 -3°; C6-C7-C8-O9 -1°; C7-C8-O9-H16 179°, 0.004
- 3: O1-N2-C4-C5 -175°; C6-C7-C8-O9 -179°; C7-C8-O9-H16 -179°, 0.027

### O=[N+]([O-])c1ccc(O)nc1

- 1: O1-N2-C4-C5 180°; C6-C7-O8-H13 180°, 0.000
- 2: O1-N2-C4-C5 0°; C6-C7-O8-H13 0°, 0.221

### O=[N+]([O-])c1ccc(S)cn1

- 1: O1-N2-C4-C5 -178°; C6-C7-S8-H13 -179°, 0.000
- 2: O1-N2-C4-C5 177°; C6-C7-S8-H13 1°, 0.018

### OCc1ccc(Br)cn1

- 1: H10-O1-C2-C3 -1°; O1-C2-C3-C4 -179°; hydrogen bond O1-H···N9 1.99 Å, 0.000
- 2: H10-O1-C2-C3 -180°; O1-C2-C3-C4 0°, 0.064